## Acidities, calculated (gas phase, 298.15 K, ±0.03 eV)

### O=C(O)c1nc(Cl)no1

{"ion_formed": "O=C([O-])c1nc(Cl)no1", "atom": "O", "deprotonation_enthalpy_ev": 13.923}

### CC(=O)Oc1ccc2cc(C3CC3)oc2c1

{"ion_formed": "[CH2-]C(=O)Oc1ccc2cc(C3CC3)oc2c1", "atom": "C", "deprotonation_enthalpy_ev": 15.741}

### C#CCNc1cccc(Cc2ccccc2)c1

{"ion_formed": "C#CC[N-]c1cccc(Cc2ccccc2)c1", "atom": "N", "deprotonation_enthalpy_ev": 15.510}
{"ion_formed": "[C-]#CCNc1cccc(Cc2ccccc2)c1", "atom": "C", "deprotonation_enthalpy_ev": 16.085}

### ONc1ccc2nc[nH]c2c1

{"ion_formed": "ONc1ccc2nc[n-]c2c1", "atom": "N", "deprotonation_enthalpy_ev": 14.695}
{"ion_formed": "O[N-]c1ccc2nc[nH]c2c1", "atom": "N", "deprotonation_enthalpy_ev": 15.390}
{"ion_formed": "[O-]Nc1ccc2nc[nH]c2c1", "atom": "O", "deprotonation_enthalpy_ev": 15.540}

### O=Cc1cccc(C(=O)NCc2ccccc2)c1

{"ion_formed": "O=Cc1cccc(C(=O)[N-]Cc2ccccc2)c1", "atom": "N", "deprotonation_enthalpy_ev": 14.837}